**Computed dissociation curves (gas phase, molecules kept rigid in the shapes that they have in contact, zero with the same shapes far apart, ±0.1 kcal/mol)**

**C[NH3+] and C=CC=O, H···O**

distance (Å)	energy (kcal/mol)
1.25	-12.7
1.45	-22.6
1.65	-24.6
1.85	-23.5
2.05	-21.3
2.35	-17.6
2.65	-14.6
3.15	-10.9
3.65	-8.4
4.65	-5.5
5.65	-3.9
7.65	-2.3

**BCO and C=C, B···C**

distance (Å)	energy (kcal/mol)
1.57	-3.2
1.77	-19.6
1.97	-23.0
2.17	-21.3
2.37	-18.0
2.67	-12.8
2.97	-8.7
3.47	-4.4
3.97	-2.2
4.97	-0.7
5.97	-0.2
7.97	0.0

**C[P@@H]CCl and CC(C)=O, Cl···C**

distance (Å)	energy (kcal/mol)
3.02	-3.2
3.22	-5.2
3.42	-5.7
3.62	-5.4
3.82	-4.9
4.12	-3.9
4.42	-3.0
4.92	-2.0
5.42	-1.3
6.42	-0.6
7.42	-0.4
9.42	-0.1

**CSSC and NN, S···H**

distance (Å)	energy (kcal/mol)
2.27	-2.4
2.47	-4.6
2.67	-5.0
2.87	-4.8
3.07	-4.2
3.37	-3.2
3.67	-2.4
4.17	-1.5
4.67	-0.9
5.67	-0.4
6.67	-0.2
8.67	-0.1

**CC=O and c1ccc2[nH]ccc2c1, C···C**

distance (Å)	energy (kcal/mol)
2.87	-4.2
3.07	-7.0
3.27	-7.7
3.47	-7.3
3.67	-6.5
3.97	-5.2
4.27	-4.0
4.77	-2.6
5.27	-1.7
6.27	-0.8
7.27	-0.5
9.27	-0.2

**C#CC(=C)C=C and O=c1cc[nH]c(=O)[nH]1, C···H**

distance (Å)	energy (kcal/mol)
1.92	-3.2
2.12	-6.1
2.32	-6.7
2.52	-6.4
2.72	-5.6
3.02	-4.4
3.32	-3.3
3.82	-2.0
4.32	-1.3
5.32	-0.6
6.32	-0.3
8.32	-0.1